# Conformers, computed (isolated molecules, atoms numbered as in the SMILES, hydrogens last, machine-learned potential, ±0.1 kcal/mol)

## NCc1ccc(CN[C@]23NC[C@H](C=O)C[C@@H]2OC[C@@H]3N)nc1

conformer: shape, energy above the lowest (kcal/mol)
1: H23-N1-C2-C3 58°; N1-C2-C3-C4 -82°; C5-C6-C7-N8 -133°; C6-C7-N8-C9 -139°; C7-N8-C9-N10 -50°; N8 on C9 axial; C19 on C9 equatorial; C13 on C12 equatorial; O17 on C16 equatorial; hydrogen bond N20-H···N21 2.28 Å, 0.00
2: H23-N1-C2-C3 59°; N1-C2-C3-C4 -84°; C5-C6-C7-N8 -84°; C6-C7-N8-C9 -74°; C7-N8-C9-N10 -20°; N8 on C9 axial; C19 on C9 equatorial; C13 on C12 equatorial; O17 on C16 equatorial; hydrogen bond N10-H···N21 2.26 Å, 0.33
3: H23-N1-C2-C3 59°; N1-C2-C3-C4 -81°; C5-C6-C7-N8 110°; C6-C7-N8-C9 156°; C7-N8-C9-N10 172°; N8 on C9 axial; C19 on C9 equatorial; C13 on C12 equatorial; O17 on C16 equatorial, 0.52
4: H23-N1-C2-C3 -175°; N1-C2-C3-C4 -129°; C5-C6-C7-N8 -140°; C6-C7-N8-C9 99°; C7-N8-C9-N10 -42°; N8 on C9 axial; C19 on C9 equatorial; C13 on C12 equatorial; O17 on C16 equatorial, 1.13
5: H23-N1-C2-C3 66°; N1-C2-C3-C4 46°; C5-C6-C7-N8 -37°; C6-C7-N8-C9 165°; C7-N8-C9-N10 -57°; N8 on C9 axial; C19 on C9 equatorial; C13 on C12 equatorial; O17 on C16 equatorial, 1.44

## NCc1ccc(Cl)c2ccccc12

1: H14-N1-C2-C3 -56°; N1-C2-C3-C4 -103°, 0.00
2: H14-N1-C2-C3 58°; N1-C2-C3-C4 -112°, 0.07
3: H14-N1-C2-C3 71°; N1-C2-C3-C4 6°, 0.41
4: H14-N1-C2-C3 -60°; N1-C2-C3-C4 0°, 0.43
5: H14-N1-C2-C3 57°; N1-C2-C3-C4 99°, 1.07

## NCc1ccc(F)cc1NO

1: H12-N1-C2-C3 -179°; N1-C2-C3-C4 -121°; C8-C9-N10-O11 20°; C9-N10-O11-H20 -122°; hydrogen bond N10-H···N1 2.11 Å, 0.00
2: H12-N1-C2-C3 -177°; N1-C2-C3-C4 -121°; C8-C9-N10-O11 18°; C9-N10-O11-H20 59°; hydrogen bond N10-H···N1 2.11 Å, 2.36
3: H12-N1-C2-C3 168°; N1-C2-C3-C4 -133°; C8-C9-N10-O11 -141°; C9-N10-O11-H20 -91°; hydrogen bond O11-H···N1 1.89 Å, 2.67
4: H12-N1-C2-C3 60°; N1-C2-C3-C4 -108°; C8-C9-N10-O11 -20°; C9-N10-O11-H20 122°, 3.60
5: H12-N1-C2-C3 -175°; N1-C2-C3-C4 110°; C8-C9-N10-O11 -168°; C9-N10-O11-H20 39°; hydrogen bond O11-H···N1 1.84 Å, 4.77